Calculated bond strengths (isolated molecules, 298.15 K, machine-learned potential, ±0.02 eV)

**O=C(CO)CC(O)C(F)F**

{"bond": "C-F", "radicals_formed": "O=C(CO)CC(O)[CH]F + fluorine atom ([F])", "bond_dissociation_enthalpy_ev": 5.278}
{"bond": "O-H", "radicals_formed": "[O]CC(=O)CC(O)C(F)F + hydrogen atom ([H])", "bond_dissociation_enthalpy_ev": 4.789}
{"bond": "O-H", "radicals_formed": "[O]C(CC(=O)CO)C(F)F + hydrogen atom ([H])", "bond_dissociation_enthalpy_ev": 4.744}
{"bond": "C-H", "radicals_formed": "O=C(CO)CC(O)[C](F)F + hydrogen atom ([H])", "bond_dissociation_enthalpy_ev": 4.486}
{"bond": "C-O", "radicals_formed": "O=C(CO)C[CH]C(F)F + hydroxyl radical ([OH])", "bond_dissociation_enthalpy_ev": 4.218}
{"bond": "C-H", "radicals_formed": "O=C([CH]C(O)C(F)F)CO + hydrogen atom ([H])", "bond_dissociation_enthalpy_ev": 4.109}
{"bond": "C-H", "radicals_formed": "O=C(CO)C[C](O)C(F)F + hydrogen atom ([H])", "bond_dissociation_enthalpy_ev": 4.070}
{"bond": "C-C", "radicals_formed": "O=C(CO)C[CH]O + F[CH]F", "bond_dissociation_enthalpy_ev": 3.924}
{"bond": "C-O", "radicals_formed": "[CH2]C(=O)CC(O)C(F)F + hydroxyl radical ([OH])", "bond_dissociation_enthalpy_ev": 3.868}
{"bond": "C-C", "radicals_formed": "O=[C]CO + [CH2]C(O)C(F)F", "bond_dissociation_enthalpy_ev": 3.819}
{"bond": "C-C", "radicals_formed": "O=[C]CC(O)C(F)F + [CH2]O", "bond_dissociation_enthalpy_ev": 3.637}
{"bond": "C-C", "radicals_formed": "[CH2]C(=O)CO + O[CH]C(F)F", "bond_dissociation_enthalpy_ev": 3.615}
{"bond": "C-H", "radicals_formed": "O=C([CH]O)CC(O)C(F)F + hydrogen atom ([H])", "bond_dissociation_enthalpy_ev": 3.479}

**C=NC(=O)CC(C)(C)C**

{"bond": "C-H", "radicals_formed": "[CH2]C(C)(C)CC(=O)N=C + hydrogen atom ([H])", "bond_dissociation_enthalpy_ev": 4.431}
{"bond": "C-H", "radicals_formed": "[CH]=NC(=O)CC(C)(C)C + hydrogen atom ([H])", "bond_dissociation_enthalpy_ev": 4.228}
{"bond": "C-H", "radicals_formed": "C=NC(=O)[CH]C(C)(C)C + hydrogen atom ([H])", "bond_dissociation_enthalpy_ev": 4.013}
{"bond": "C-C", "radicals_formed": "C=NC(=O)C[C](C)C + methyl radical ([CH3])", "bond_dissociation_enthalpy_ev": 3.739}
{"bond": "C-C", "radicals_formed": "[CH2]C(=O)N=C + tert-butyl radical (C[C](C)C)", "bond_dissociation_enthalpy_ev": 3.513}
{"bond": "C-N", "radicals_formed": "C=[N] + CC(C)(C)C[C]=O", "bond_dissociation_enthalpy_ev": 3.152}
{"bond": "C-C", "radicals_formed": "C=N[C]=O + [CH2]C(C)(C)C", "bond_dissociation_enthalpy_ev": 3.039}

**CC(=O)OCC(=O)NCCN**

{"bond": "N-H", "radicals_formed": "CC(=O)OCC(=O)[N]CCN + hydrogen atom ([H])", "bond_dissociation_enthalpy_ev": 4.734}
{"bond": "N-H", "radicals_formed": "CC(=O)OCC(=O)NCC[NH] + hydrogen atom ([H])", "bond_dissociation_enthalpy_ev": 4.320}
{"bond": "C-N", "radicals_formed": "CC(=O)OCC([NH])=O + [CH2]CN", "bond_dissociation_enthalpy_ev": 4.319}
{"bond": "C-H", "radicals_formed": "[CH2]C(=O)OCC(=O)NCCN + hydrogen atom ([H])", "bond_dissociation_enthalpy_ev": 4.298}
{"bond": "C-N", "radicals_formed": "CC(=O)OC[C]=O + [NH]CCN", "bond_dissociation_enthalpy_ev": 4.289}
{"bond": "C-O", "radicals_formed": "acetyl radical (C[C]=O) + NCCNC(=O)C[O]", "bond_dissociation_enthalpy_ev": 4.262}
{"bond": "C-C", "radicals_formed": "methyl radical ([CH3]) + NCCNC(=O)CO[C]=O", "bond_dissociation_enthalpy_ev": 4.118}
{"bond": "C-H", "radicals_formed": "CC(=O)O[CH]C(=O)NCCN + hydrogen atom ([H])", "bond_dissociation_enthalpy_ev": 4.043}
{"bond": "C-H", "radicals_formed": "CC(=O)OCC(=O)N[CH]CN + hydrogen atom ([H])", "bond_dissociation_enthalpy_ev": 4.017}
{"bond": "C-H", "radicals_formed": "CC(=O)OCC(=O)NC[CH]N + hydrogen atom ([H])", "bond_dissociation_enthalpy_ev": 3.973}
{"bond": "C-N", "radicals_formed": "[CH2]CNC(=O)COC(C)=O + amino radical ([NH2])", "bond_dissociation_enthalpy_ev": 3.821}
{"bond": "C-C", "radicals_formed": "[CH2]OC(C)=O + NCCN[C]=O", "bond_dissociation_enthalpy_ev": 3.746}
{"bond": "C-O", "radicals_formed": "CC([O])=O + [CH2]C(=O)NCCN", "bond_dissociation_enthalpy_ev": 3.671}
{"bond": "C-C", "radicals_formed": "[CH2]NC(=O)COC(C)=O + [CH2]N", "bond_dissociation_enthalpy_ev": 3.379}